Reaction enthalpies from bond strengths (calculated, isolated molecules, 298.15 K, bond dissociation enthalpies in kcal/mol, ±0.5 kcal/mol):

COCC1CCC=C1O + N (ammonia) → NO (hydroxylamine) + COCC1C=CCC1; broken O-C in COCC1CCC=C1O 116.3, N-H in N (ammonia) 107.2; formed O-N in NO (hydroxylamine) 63.6, C-H in COCC1C=CCC1 113.9; ΔH 223.5 - 177.5 = 46.0 kcal/mol

NC(C=O)C(=O)NCF + O (water) → NO (hydroxylamine) + O=CCC(=O)NCF; broken N-C in NC(C=O)C(=O)NCF 79.8, O-H in O (water) 118.6; formed N-O in NO (hydroxylamine) 63.6, C-H in O=CCC(=O)NCF 90.2; ΔH 198.4 - 153.8 = 44.6 kcal/mol